Computed conformers (isolated molecules, atoms numbered as in the SMILES, hydrogens last, ±0.1 kcal/mol)

**C[Si](C)(C)c1ccc(N)c(CN)c1/C=N\O**

conformer,shape,ΔE (kcal/mol)
1,C1-Si2-C5-C6 122°; C7-C8-N9-H28 -146°; C8-C10-C11-N12 -63°; C10-C11-N12-H32 -65°; C10-C13-C14-N15 -64°; hydrogen bond N9-H···N12 2.12 Å,0.00
2,C1-Si2-C5-C6 -3°; C7-C8-N9-H28 147°; C8-C10-C11-N12 60°; C10-C11-N12-H32 63°; C10-C13-C14-N15 -72°; hydrogen bond N9-H···N12 2.11 Å,1.32
3,C1-Si2-C5-C6 -126°; C7-C8-N9-H28 21°; C8-C10-C11-N12 -70°; C10-C11-N12-H32 -61°; C10-C13-C14-N15 -72°,3.06

**C=C[C@H]1COC(=O)[C@@H]1CCl**

conformer,shape,ΔE (kcal/mol)
1,C1-C2-C3-C4 127°; C6-C8-C9-Cl10 -66°,0.00
2,C1-C2-C3-C4 112°; C6-C8-C9-Cl10 172°,0.91
3,C1-C2-C3-C4 -117°; C6-C8-C9-Cl10 -67°,1.27
4,C1-C2-C3-C4 124°; C6-C8-C9-Cl10 -63°,1.65
5,C1-C2-C3-C4 -16°; C6-C8-C9-Cl10 -64°,2.50

**CC(C)(C)C/N=C/Cc1ccccc1**

conformer,shape,ΔE (kcal/mol)
1,C1-C2-C5-N6 62°; C2-C5-N6-C7 -120°; N6-C7-C8-C9 -113°; C7-C8-C9-C10 76°,0.00
2,C1-C2-C5-N6 180°; C2-C5-N6-C7 -124°; N6-C7-C8-C9 -117°; C7-C8-C9-C10 -107°,0.02
3,C1-C2-C5-N6 58°; C2-C5-N6-C7 -130°; N6-C7-C8-C9 -123°; C7-C8-C9-C10 63°,0.18
4,C1-C2-C5-N6 62°; C2-C5-N6-C7 121°; N6-C7-C8-C9 -118°; C7-C8-C9-C10 61°,0.37
5,C1-C2-C5-N6 62°; C2-C5-N6-C7 123°; N6-C7-C8-C9 -117°; C7-C8-C9-C10 -100°,0.41

**CC(C)(C)C/N=C\Cc1ccccc1**

conformer,shape,ΔE (kcal/mol)
1,C1-C2-C5-N6 -179°; C2-C5-N6-C7 178°; N6-C7-C8-C9 -121°; C7-C8-C9-C10 -114°,0.00
2,C1-C2-C5-N6 180°; C2-C5-N6-C7 176°; N6-C7-C8-C9 132°; C7-C8-C9-C10 -69°,0.03
3,C1-C2-C5-N6 -177°; C2-C5-N6-C7 -117°; N6-C7-C8-C9 146°; C7-C8-C9-C10 -76°,0.09

**Cc1nc(OCC(=O)c2cccnc2)nc([N+](=O)[O-])n1**

conformer,shape,ΔE (kcal/mol)
1,N3-C4-O5-C6 175°; C4-O5-C6-C7 -71°; O5-C6-C7-O8 1°; C6-C7-C9-C10 -179°; N15-C16-N17-O18 135°,0.00
2,N3-C4-O5-C6 -8°; C4-O5-C6-C7 -71°; O5-C6-C7-O8 3°; C6-C7-C9-C10 177°; N15-C16-N17-O18 -118°,0.54
3,N3-C4-O5-C6 -8°; C4-O5-C6-C7 -71°; O5-C6-C7-O8 3°; C6-C7-C9-C10 -177°; N15-C16-N17-O18 -65°,0.67
4,N3-C4-O5-C6 -173°; C4-O5-C6-C7 71°; O5-C6-C7-O8 -2°; C6-C7-C9-C10 4°; N15-C16-N17-O18 46°,0.82
5,N3-C4-O5-C6 179°; C4-O5-C6-C7 -67°; O5-C6-C7-O8 -31°; C6-C7-C9-C10 -41°; N15-C16-N17-O18 148°,1.16

**CN(c1ccncn1)c1nncc(N)c1CCCc1ccccc1**

conformer,shape,ΔE (kcal/mol)
1,C1-N2-C3-C4 163°; C1-N2-C9-N10 -49°; C12-C13-N14-H32 159°; C13-C15-C16-C17 80°; C15-C16-C17-C18 -156°,0.00
2,C1-N2-C3-C4 169°; C1-N2-C9-N10 -81°; C12-C13-N14-H32 21°; C13-C15-C16-C17 -76°; C15-C16-C17-C18 163°,0.67
3,C1-N2-C3-C4 163°; C1-N2-C9-N10 -50°; C12-C13-N14-H32 158°; C13-C15-C16-C17 79°; C15-C16-C17-C18 66°,1.65
4,C1-N2-C3-C4 -15°; C1-N2-C9-N10 -46°; C12-C13-N14-H32 -19°; C13-C15-C16-C17 -72°; C15-C16-C17-C18 -160°,1.77
5,C1-N2-C3-C4 173°; C1-N2-C9-N10 -104°; C12-C13-N14-H32 -157°; C13-C15-C16-C17 -77°; C15-C16-C17-C18 -67°,2.42